**Conformers (calculated, isolated molecules, atoms numbered as in the SMILES, hydrogens last, from a machine-learned potential, ±0.1 kcal/mol)**

**C=CC[C@H](C=O)/C=C/[S@](C)=O**

conformer: shape | relative energy (kcal/mol)
- 1: C1-C2-C3-C4 -130°; C2-C3-C4-C5 -167°; C3-C4-C5-O6 4°; C3-C4-C7-C8 7°; C7-C8-S9-C10 118° | 0.00
- 2: C1-C2-C3-C4 -113°; C2-C3-C4-C5 -67°; C3-C4-C5-O6 -10°; C3-C4-C7-C8 -131°; C7-C8-S9-C10 118° | 0.05
- 3: C1-C2-C3-C4 -3°; C2-C3-C4-C5 -66°; C3-C4-C5-O6 133°; C3-C4-C7-C8 -126°; C7-C8-S9-C10 119° | 0.31
- 4: C1-C2-C3-C4 -114°; C2-C3-C4-C5 63°; C3-C4-C5-O6 -136°; C3-C4-C7-C8 -117°; C7-C8-S9-C10 112° | 1.05
- 5: C1-C2-C3-C4 0°; C2-C3-C4-C5 65°; C3-C4-C5-O6 -144°; C3-C4-C7-C8 159°; C7-C8-S9-C10 117° | 1.46

**C=CC[C@H](C=O)/C=C/[SiH3]**

- 1: C1-C2-C3-C4 -119°; C2-C3-C4-C5 -174°; C3-C4-C5-O6 -5°; C3-C4-C7-C8 -135° | 0.00
- 2: C1-C2-C3-C4 116°; C2-C3-C4-C5 68°; C3-C4-C5-O6 3°; C3-C4-C7-C8 -132° | 0.20
- 3: C1-C2-C3-C4 -3°; C2-C3-C4-C5 -67°; C3-C4-C5-O6 141°; C3-C4-C7-C8 9° | 0.63
- 4: C1-C2-C3-C4 -116°; C2-C3-C4-C5 -173°; C3-C4-C5-O6 -2°; C3-C4-C7-C8 94° | 0.64
- 5: C1-C2-C3-C4 119°; C2-C3-C4-C5 -170°; C3-C4-C5-O6 -114°; C3-C4-C7-C8 -112° | 0.67

**C=CC[C@H](C=O)/C=C\[SiH3]**

- 1: C1-C2-C3-C4 -112°; C2-C3-C4-C5 -67°; C3-C4-C5-O6 -12°; C3-C4-C7-C8 -134° | 0.00
- 2: C1-C2-C3-C4 -114°; C2-C3-C4-C5 -66°; C3-C4-C5-O6 -12°; C3-C4-C7-C8 -136° | 0.03
- 3: C1-C2-C3-C4 -120°; C2-C3-C4-C5 -175°; C3-C4-C5-O6 -4°; C3-C4-C7-C8 -139° | 0.05
- 4: C1-C2-C3-C4 4°; C2-C3-C4-C5 -171°; C3-C4-C5-O6 -3°; C3-C4-C7-C8 -147° | 0.29
- 5: C1-C2-C3-C4 -115°; C2-C3-C4-C5 66°; C3-C4-C5-O6 -127°; C3-C4-C7-C8 -95° | 1.22

**C=CC[C@H](C=O)/C=C\c1ccc(C(F)(F)F)cc1**

- 1: C1-C2-C3-C4 119°; C2-C3-C4-C5 -62°; C3-C4-C5-O6 134°; C3-C4-C7-C8 -136°; C7-C8-C9-C10 -39° | 0.00
- 2: C1-C2-C3-C4 -5°; C2-C3-C4-C5 -65°; C3-C4-C5-O6 137°; C3-C4-C7-C8 -136°; C7-C8-C9-C10 142° | 0.04
- 3: C1-C2-C3-C4 115°; C2-C3-C4-C5 -177°; C3-C4-C5-O6 128°; C3-C4-C7-C8 -136°; C7-C8-C9-C10 141° | 0.39
- 4: C1-C2-C3-C4 6°; C2-C3-C4-C5 -171°; C3-C4-C5-O6 129°; C3-C4-C7-C8 -137°; C7-C8-C9-C10 -41° | 0.50
- 5: C1-C2-C3-C4 -118°; C2-C3-C4-C5 -166°; C3-C4-C5-O6 -120°; C3-C4-C7-C8 -99°; C7-C8-C9-C10 -57° | 1.20